# Heats of reaction, calculated (isolated molecules, 298.15 K, ±3 kJ/mol)

reaction: reaction enthalpy (kJ/mol)
O=CCOS(=O)(=O)O + C#N = N#CC(O)COS(=O)(=O)O: -50